**Conformers of O=C(Nc1cccc([N+](=O)[O-])c1)N[C@H]1CCCC[C@@H]2CCCC[C@H]21 (computed, isolated molecules, atoms numbered as in the SMILES, hydrogens last, from a machine-learned potential, ±0.1 kcal/mol)**

conformer,shape,relative energy (kcal/mol)
1,O1-C2-N3-C4 4°; C2-N3-C4-C5 -19°; C7-C8-N9-O10 -180°; O1-C2-N13-C14 8°; C2-N13-C14-C15 81°; C18 on C19 equatorial; C14 on C24 equatorial,0.00
2,O1-C2-N3-C4 1°; C2-N3-C4-C5 161°; C7-C8-N9-O10 0°; O1-C2-N13-C14 8°; C2-N13-C14-C15 75°; C18 on C19 equatorial; C14 on C24 equatorial,0.90
3,O1-C2-N3-C4 3°; C2-N3-C4-C5 170°; C7-C8-N9-O10 178°; O1-C2-N13-C14 8°; C2-N13-C14-C15 95°; C18 on C19 equatorial; C14 on C24 equatorial,1.06
4,O1-C2-N3-C4 4°; C2-N3-C4-C5 -17°; C7-C8-N9-O10 -178°; O1-C2-N13-C14 9°; C2-N13-C14-C15 73°,4.28
5,O1-C2-N3-C4 3°; C2-N3-C4-C5 -6°; C7-C8-N9-O10 0°; O1-C2-N13-C14 7°; C2-N13-C14-C15 98°,4.31